**Calculated bond lengths and angles (isolated molecules, atoms numbered as in the SMILES, hydrogens last)**

NC[C@H]1CCC[C@@H](C2CC2)N1:

bond,length (Å)
N1-C2,1.464
C2-C3,1.516
C3-C4,1.520
C4-C5,1.525
C5-C6,1.525
C6-C7,1.523
C7-C8,1.501
C8-C9,1.502
C9-C10,1.506
C7-N11,1.456
N11-C3,1.453
C10-C8,1.499
N1-H12,1.010
N1-H13,1.012
C2-H14,1.096
C2-H15,1.091
C3-H16,1.108
C4-H17,1.093
C4-H18,1.092
C5-H19,1.091
C5-H20,1.094
C6-H21,1.093
C6-H22,1.091
C7-H23,1.107
C8-H24,1.082
C9-H25,1.079
C9-H26,1.081
C10-H27,1.079
C10-H28,1.081
N11-H29,1.014

angle,value (degrees)
N1-C2-C3,110.0
C2-C3-C4,112.2
C2-C3-N11,109.1
C4-C3-N11,109.0
C3-C4-C5,110.4
C4-C5-C6,110.8
C5-C6-C7,111.0
C6-C7-C8,112.1
C6-C7-N11,108.6
C8-C7-N11,109.6
C7-C8-C9,119.0
C7-C8-C10,119.3
C9-C8-C10,60.2
C8-C9-C10,59.8

COC(=O)c1cccc2[nH]cc(N(C)[C@H]3CN[C@@H]4NCC[C@H]43)c12:

bond,length (Å)
C1-O2,1.432
O2-C3,1.341
C3=O4,1.205
C3-C5,1.493
C5:C6,1.383
C6:C7,1.406
C7:C8,1.383
C8:C9,1.395
C9:N10,1.371
N10:C11,1.380
C11:C12,1.371
C12-N13,1.419
N13-C14,1.465
N13-C15,1.462
C15-C16,1.553
C16-N17,1.488
N17-C18,1.446
C18-N19,1.456
N19-C20,1.490
C20-C21,1.572
C21-C22,1.520
C12:C23,1.434
C23:C5,1.402
C23:C9,1.410
C22-C15,1.527
C22-C18,1.514
C1-H24,1.088
C1-H25,1.087
C1-H26,1.084
C6-H27,1.081
C7-H28,1.081
C8-H29,1.081
N10-H30,1.001
C11-H31,1.076
C14-H32,1.086
C14-H33,1.087
C14-H34,1.099
C15-H35,1.100
C16-H36,1.087
C16-H37,1.091
N17-H38,1.009
C18-H39,1.096
N19-H40,1.015
C20-H41,1.089
C20-H42,1.088
C21-H43,1.088
C21-H44,1.089
C22-H45,1.098

angle,value (degrees)
C1-O2-C3,114.3
O2-C3-O4,123.7
O2-C3-C5,111.3
O4-C3-C5,125.0
C3-C5-C6,120.7
C3-C5-C23,120.5
C6-C5-C23,118.8
C5-C6-C7,120.9
C6-C7-C8,121.4
C7-C8-C9,117.3
C8-C9-N10,130.4
C8-C9-C23,122.3
N10-C9-C23,107.3
C9-N10-C11,109.4